# Calculated electron affinities of radicals (gas phase, 298.15 K, ±1.8 kJ/mol)

radical	anion	electron affinity (kJ/mol)
O=CO[CH]C(=O)O	O=CO[CH-]C(=O)O	205
[O]CCCOC=O	O=COCCC[O-]	211
[O]B(O)COC=O	O=COCB([O-])O	338
[O]C(=O)COC=O	O=COCC(=O)[O-]	385